Calculated positions (Å), relaxed molecules. Atoms in the order of the SMILES, hydrogens last

atom x y z
C1 1.894 1.628 -2.544
C2 1.477 0.499 -2.508
C3 0.952 -0.864 -2.474
C4 -0.307 -0.963 -1.639
S5 -1.740 -1.481 -2.210
O6 -0.047 -0.583 -0.397
C7 -1.130 -0.569 0.553
C8 -0.599 0.010 1.824
C9 -0.688 -0.681 2.961
C10 -0.014 1.386 1.734
H11 2.264 2.623 -2.580
H12 0.731 -1.213 -3.479
H13 1.699 -1.529 -2.033
H14 -1.501 -1.584 0.682
H15 -1.934 0.040 0.132
H16 -1.110 -1.676 2.981
H17 -0.347 -0.264 3.898
H18 0.821 1.400 1.035
H19 0.333 1.728 2.706
H20 -0.757 2.093 1.359

Bonds of each atom but hydrogen, with their lengths:
C1: C2 1.204, H11 1.062
C2: C1 1.204, C3 1.461
C3: C2 1.461, C4 1.514, H12 1.087, H13 1.093
C4: C3 1.514, S5 1.627, O6 1.325
S5: C4 1.627
O6: C4 1.325, C7 1.441
C7: O6 1.441, C8 1.494, H14 1.088, H15 1.093
C8: C7 1.494, C9 1.333, C10 1.498
C9: C8 1.333, H16 1.081, H17 1.081
C10: C8 1.498, H18 1.089, H19 1.087, H20 1.092

Double bonds: C4=S5, C8=C9
Triple bond: C1#C2

SMILES: C#CCC(=S)OCC(=C)C


atom x y z
N1 -3.336 1.671 2.311
C2 -2.223 1.195 1.619
C3 -1.093 1.995 1.447
C4 -0.017 1.531 0.705
C5 -0.023 0.268 0.110
C6 1.141 -0.166 -0.663
C7 1.311 -1.339 -1.299
B8 2.602 -1.664 -2.084
O9 3.601 -0.726 -2.132
O10 2.685 -2.886 -2.701
C11 -1.164 -0.524 0.290
C12 -2.242 -0.073 1.028
H13 -3.135 2.390 2.984
H14 -3.923 0.952 2.701
H15 -1.062 2.980 1.892
H16 0.853 2.165 0.581
H17 1.947 0.559 -0.716
H18 0.523 -2.084 -1.266
H19 4.376 -0.984 -2.632
H20 3.502 -3.048 -3.173
H21 -1.209 -1.510 -0.152
H22 -3.115 -0.702 1.149

Bonds of each atom but hydrogen, with their lengths:
N1: C2 1.394, H13 1.005, H14 1.007
C2: N1 1.394, C3 1.395, C12 1.399
C3: C2 1.395, C4 1.387, H15 1.081
C4: C3 1.387, C5 1.396, H16 1.084
C5: C4 1.396, C6 1.463, C11 1.401
C6: C5 1.463, C7 1.345, H17 1.085
C7: C6 1.345, B8 1.545, H18 1.085
B8: C7 1.545, O9 1.371, O10 1.371
O9: B8 1.371, H19 0.958
O10: B8 1.371, H20 0.957
C11: C5 1.401, C12 1.382, H21 1.081
C12: C2 1.399, C11 1.382, H22 1.083

Double bond: C6=C7
Aromatic bonds: C2:C3, C2:C12, C3:C4, C4:C5, C5:C11, C11:C12

SMILES: Nc1ccc(/C=C/B(O)O)cc1


atom x y z
O1 1.753 -1.616 -0.829
C2 1.169 -0.592 -0.624
N3 1.581 0.708 -0.447
C4 0.286 1.225 -0.151
N5 -0.214 2.265 -1.118
O6 0.547 2.692 -1.965
O7 -1.376 2.598 -0.955
C8 -0.307 -0.182 -0.412
C9 -1.024 -0.804 0.743
C10 -0.641 -2.117 1.259
O11 -0.244 -0.913 1.932
H12 2.492 1.132 -0.415
H13 0.125 1.642 0.839
H14 -0.897 -0.225 -1.327
H15 -2.037 -0.455 0.904
H16 -1.380 -2.705 1.786
H17 0.167 -2.652 0.779

Bonds of each atom but hydrogen, with their lengths:
O1: C2 1.197
C2: O1 1.197, N3 1.375, C8 1.546
N3: C2 1.375, C4 1.425, H12 1.005
C4: N3 1.425, N5 1.506, C8 1.549, H13 1.086
N5: C4 1.506, O6 1.216, O7 1.220
O6: N5 1.216
O7: N5 1.220
C8: C2 1.546, C4 1.549, C9 1.495, H14 1.090
C9: C8 1.495, C10 1.462, O11 1.426, H15 1.083
C10: C9 1.462, O11 1.435, H16 1.081, H17 1.081
O11: C9 1.426, C10 1.435

Double bonds: O1=C2, N5=O6

SMILES: O=C1N[C@@H]([N+](=O)[O-])[C@@H]1[C@H]1CO1